## Geometry and vibrations, computed (isolated molecules, Å, at the energy minimum)

### C=C[C@H]([S@@](C)=O)C(C)(C)C, C8H16OS

Harmonic vibrations (cm^-1): 54, 77, 97, 178, 195, 214, 237, 247, 263, 279, 291, 298, 340, 352, 357, 388, 414, 463, 497, 623, 700, 757, 820, 912, 945, 951, 953, 956, 964, 969, 997, 1026, 1049, 1056, 1100, 1147, 1187, 1234, 1264, 1274, 1319, 1329, 1332, 1402, 1406, 1433, 1458, 1462, 1471, 1485, 1489, 1496, 1510, 1517, 1528, 1683, 3026, 3028, 3032, 3038, 3049, 3094, 3102, 3105, 3114, 3116, 3140, 3151, 3153, 3155, 3170, 3236
Zero-point energy: 141.7 kcal/mol
Entropy at 298.15 K (vibrations below 60 cm^-1 counted as 60): 456.2 J/(mol K)
Rotational constants (GHz): 1.356, 1.062, 0.724

26
C=C[C@H]([S@@](C)=O)C(C)(C)C C8H16OS
H 1.058 0.430 2.299
C -0.132 -0.669 -2.673
H -1.489 0.302 2.060
C 0.621 -2.992 -0.119
C -1.448 1.034 1.254
H 0.260 -3.043 -1.143
H -0.875 2.130 -1.166
H -2.270 0.840 0.563
C -0.040 2.161 -0.467
H -1.612 2.019 1.692
C 0.144 -0.319 -0.212
H -0.756 -0.746 -3.552
H -1.734 -0.345 -1.370
C -0.093 1.016 0.547
H 0.863 2.180 2.086
H 1.673 -2.716 -0.079
H 1.211 -0.412 -0.435
S -0.316 -1.780 0.817
C 1.025 1.234 1.568
H 0.937 -0.771 -2.810
H 1.993 1.288 1.067
C -0.658 -0.444 -1.469
H 0.466 -3.941 0.386
H 0.885 2.130 -1.046
O 0.360 -1.699 2.137
H -0.074 3.113 0.064

### C=C[C@H]([N+](=O)[O-])[S@](C)=O, C4H7NO3S

Harmonic vibrations (cm^-1): 31, 78, 86, 162, 200, 210, 255, 290, 313, 382, 394, 492, 554, 668, 696, 760, 822, 917, 958, 960, 966, 1011, 1020, 1130, 1177, 1217, 1286, 1317, 1331, 1388, 1455, 1461, 1470, 1609, 1678, 3049, 3139, 3159, 3159, 3165, 3201, 3255
Zero-point energy: 72.7 kcal/mol
Entropy at 298.15 K (vibrations below 60 cm^-1 counted as 60): 414.1 J/(mol K)
Rotational constants (GHz): 1.791, 1.199, 0.993

16
C=C[C@H]([N+](=O)[O-])[S@](C)=O C4H7NO3S
C 0.205 -0.337 0.856
S -0.515 1.392 0.709
H -1.879 2.138 -1.027
C -1.370 1.193 -0.852
H 2.465 -0.846 -1.685
H -2.088 0.379 -0.775
H 0.925 -0.205 1.658
C 2.052 -0.527 -0.740
H 0.153 -1.403 -1.056
N -0.874 -1.214 1.393
C 0.800 -0.836 -0.403
O -1.692 -1.655 0.596
H -0.631 1.012 -1.628
O 0.665 2.236 0.442
O -0.896 -1.388 2.599
H 2.682 0.060 -0.086

### C=C[C@H]([N+](=O)[O-])[S@@](C)=O, C4H7NO3S

Harmonic vibrations (cm^-1): 55, 59, 71, 148, 187, 219, 234, 294, 309, 370, 395, 459, 585, 670, 699, 766, 834, 924, 952, 962, 966, 1002, 1014, 1125, 1168, 1202, 1280, 1316, 1337, 1388, 1452, 1461, 1473, 1603, 1686, 3047, 3129, 3157, 3158, 3160, 3195, 3255
Zero-point energy: 72.6 kcal/mol
Entropy at 298.15 K (vibrations below 60 cm^-1 counted as 60): 419.7 J/(mol K)
Rotational constants (GHz): 1.618, 1.412, 0.905

16
C=C[C@H]([N+](=O)[O-])[S@@](C)=O C4H7NO3S
H -0.785 1.755 -1.631
H 0.070 -0.535 -1.091
H 0.918 -1.302 1.780
O -2.287 0.074 0.059
O 1.951 0.935 1.015
C 0.427 -1.465 0.830
C 0.312 -0.284 -0.062
H -0.069 -3.474 1.186
C -0.113 -2.638 0.505
C -0.805 2.143 -0.616
H 0.119 2.662 -0.366
S -1.088 0.792 0.535
O 2.065 0.777 -1.150
H -1.651 2.813 -0.485
N 1.556 0.529 -0.069
H -0.622 -2.782 -0.438

### C=C[C@H](c1ccc(F)cc1)[S@@](C)=O, C10H11FOS

Harmonic vibrations (cm^-1): 48, 57, 71, 100, 138, 181, 204, 207, 267, 286, 341, 372, 374, 419, 424, 454, 530, 573, 617, 643, 700, 730, 790, 804, 834, 850, 866, 942, 951, 953, 964, 980, 996, 1034, 1037, 1090, 1107, 1114, 1176, 1180, 1225, 1269, 1302, 1321, 1328, 1329, 1362, 1447, 1454, 1455, 1470, 1552, 1640, 1659, 1685, 3031, 3044, 3150, 3152, 3160, 3173, 3183, 3193, 3217, 3218, 3244
Zero-point energy: 116.8 kcal/mol
Entropy at 298.15 K (vibrations below 60 cm^-1 counted as 60): 473.1 J/(mol K)
Rotational constants (GHz): 1.314, 0.420, 0.367

24
C=C[C@H](c1ccc(F)cc1)[S@@](C)=O C10H11FOS
H 2.045 -0.078 0.004
C 1.217 -0.733 -0.231
C 0.395 -2.788 -1.117
S 0.294 2.344 -0.382
H -2.153 -0.909 0.016
C -0.794 2.036 -1.778
H 0.935 -0.711 2.486
C -0.359 0.996 0.699
C 0.213 1.232 2.067
C 0.808 0.309 2.821
C 1.467 -1.959 -0.836
H -0.580 2.816 -2.504
C -1.139 -1.202 -0.222
H 0.095 2.245 2.432
H -0.587 1.056 -2.203
H 1.177 0.563 3.804
C -0.908 -2.436 -0.820
F 0.630 -3.975 -1.697
O -0.165 3.614 0.230
H 2.468 -2.275 -1.086
H -1.434 1.196 0.727
H -1.714 -3.115 -1.053
H -1.825 2.114 -1.439
C -0.087 -0.340 0.081

### C=C[C@H](c1ccc(OC)cc1)[S@@](C)=O, C11H14O2S

Harmonic vibrations (cm^-1): 39, 55, 69, 97, 101, 133, 175, 195, 205, 237, 263, 284, 303, 351, 373, 377, 424, 438, 498, 541, 581, 621, 646, 700, 734, 779, 802, 828, 844, 860, 939, 950, 952, 959, 983, 996, 1030, 1037, 1078, 1091, 1105, 1129, 1178, 1183, 1197, 1213, 1229, 1286, 1308, 1327, 1329, 1338, 1372, 1448, 1455, 1456, 1469, 1480, 1507, 1517, 1555, 1626, 1664, 1684, 3024, 3029, 3044, 3092, 3150, 3151, 3161, 3162, 3172, 3175, 3186, 3207, 3221, 3244
Zero-point energy: 142.4 kcal/mol
Entropy at 298.15 K (vibrations below 60 cm^-1 counted as 60): 505.1 J/(mol K)
Rotational constants (GHz): 1.270, 0.325, 0.293

28
C=C[C@H](c1ccc(OC)cc1)[S@@](C)=O C11H14O2S
H -1.670 -1.952 -1.682
H 1.673 -0.027 3.096
H 0.967 -1.509 3.792
H 1.669 -0.624 -4.238
C -0.211 0.370 0.341
H -1.789 2.518 2.611
C -1.165 -0.534 -0.145
H 1.720 1.218 -0.018
C 0.968 0.526 -0.375
C -2.324 2.418 0.583
H 2.136 -0.029 -2.082
O 0.379 -1.825 -3.143
H 2.445 -1.932 -3.309
H 1.070 -1.334 2.018
H 0.475 1.652 1.915
C 0.251 -1.079 -2.016
O -0.750 0.756 4.244
H 1.477 -2.315 -4.748
C -0.939 -1.252 -1.304
C -1.587 2.081 1.640
C 1.209 -0.184 -1.551
H -3.127 3.133 0.682
C -0.434 1.120 1.618
H -2.141 2.001 -0.398
C 1.566 -1.654 -3.893
H -2.094 -0.670 0.393
C 0.929 -0.810 2.961
S -0.704 -0.063 3.008

### C=C[C@H](c1ccc([N+](=O)[O-])cc1)[S@](C)=O, C10H11NO3S

Harmonic vibrations (cm^-1): 37, 44, 58, 71, 83, 124, 145, 188, 222, 230, 278, 292, 321, 347, 387, 407, 420, 487, 518, 531, 585, 637, 692, 700, 705, 739, 784, 840, 850, 870, 883, 944, 947, 950, 980, 985, 996, 1012, 1035, 1109, 1118, 1133, 1150, 1186, 1204, 1224, 1286, 1323, 1330, 1343, 1348, 1386, 1444, 1449, 1464, 1471, 1534, 1585, 1646, 1653, 1686, 3042, 3057, 3148, 3149, 3159, 3179, 3182, 3219, 3235, 3236, 3244
Zero-point energy: 123.3 kcal/mol
Entropy at 298.15 K (vibrations below 60 cm^-1 counted as 60): 512.7 J/(mol K)
Rotational constants (GHz): 1.081, 0.280, 0.266

26
C=C[C@H](c1ccc([N+](=O)[O-])cc1)[S@](C)=O C10H11NO3S
H 0.010 2.279 2.346
O 2.165 3.086 2.979
H 3.353 0.353 0.519
N 2.660 2.253 2.235
H 0.147 -0.003 -3.141
C 1.747 1.379 1.488
C 2.283 0.434 0.628
S -1.900 -0.184 -1.916
C -1.864 -1.920 0.136
H -1.373 -3.842 -0.579
H -0.066 1.343 -1.968
H -2.492 -1.337 0.798
O -2.669 0.820 -1.142
H -0.312 -1.845 -1.322
C -0.479 0.691 0.969
C 1.411 -0.386 -0.073
C -1.989 -3.245 0.080
C -0.888 -1.154 -0.701
H 1.809 -1.129 -0.750
H -2.710 -3.764 0.695
O 3.861 2.094 2.065
H -1.010 1.310 -3.483
C 0.029 -0.271 0.090
C -0.554 0.706 -2.703
C 0.381 1.525 1.669
H -1.547 0.806 1.081